Conformers, computed (isolated molecules, atoms numbered as in the SMILES, hydrogens last, ±0.1 kcal/mol):

C[Si](C)(CS(C)(=O)=O)c1cncnn1

conformer	shape	ΔE (kcal/mol)
1	C1-Si2-C4-S5 166°; Si2-C4-S5-C6 162°; C1-Si2-C9-C10 -128°	0.00
2	C1-Si2-C4-S5 -82°; Si2-C4-S5-C6 166°; C1-Si2-C9-C10 111°	0.69
3	C1-Si2-C4-S5 153°; Si2-C4-S5-C6 173°; C1-Si2-C9-C10 155°	0.98
4	C1-Si2-C4-S5 166°; Si2-C4-S5-C6 -96°; C1-Si2-C9-C10 129°	1.05

CC(C)[C@@]1(CCc2ncon2)C[C@@H](NCNN)OO1

conformer	shape	ΔE (kcal/mol)
1	C1-C2-C4-C5 58°; C2-C4-C5-C6 -172°; C4-C5-C6-C7 -175°; C5-C6-C7-N8 65°; C12-C13-N14-C15 174°; hydrogen bond N16-H···O18 2.26 Å	0.00
2	C1-C2-C4-C5 51°; C2-C4-C5-C6 51°; C4-C5-C6-C7 64°; C5-C6-C7-N8 68°; C12-C13-N14-C15 -175°	0.58
3	C1-C2-C4-C5 -59°; C2-C4-C5-C6 -168°; C4-C5-C6-C7 -170°; C5-C6-C7-N8 64°; C12-C13-N14-C15 66°	2.31
4	C1-C2-C4-C5 -66°; C2-C4-C5-C6 178°; C4-C5-C6-C7 68°; C5-C6-C7-N8 55°; C12-C13-N14-C15 -166°	2.38
5	C1-C2-C4-C5 174°; C2-C4-C5-C6 -59°; C4-C5-C6-C7 -176°; C5-C6-C7-N8 176°; C12-C13-N14-C15 -174°	2.39

N/C=N/OC(=O)CCCO

conformer	shape	ΔE (kcal/mol)
1	H11-N1-C2-N3 -152°; C2-N3-O4-C5 -168°; N3-O4-C5-O6 4°; O4-C5-C7-C8 95°; C5-C7-C8-C9 48°; hydrogen bond O10-H···O6 2.14 Å	0.00
2	H11-N1-C2-N3 151°; C2-N3-O4-C5 -179°; N3-O4-C5-O6 0°; O4-C5-C7-C8 -174°; C5-C7-C8-C9 81°; hydrogen bond O10-H···O6 2.14 Å	0.43
3	H11-N1-C2-N3 -153°; C2-N3-O4-C5 -177°; N3-O4-C5-O6 3°; O4-C5-C7-C8 -161°; C5-C7-C8-C9 -69°; hydrogen bond O10-H···O6 1.86 Å	0.51
4	H11-N1-C2-N3 155°; C2-N3-O4-C5 -177°; N3-O4-C5-O6 -176°; O4-C5-C7-C8 -86°; C5-C7-C8-C9 -48°; hydrogen bond O10-H···O6 2.18 Å	0.60
5	H11-N1-C2-N3 14°; C2-N3-O4-C5 -179°; N3-O4-C5-O6 -1°; O4-C5-C7-C8 -113°; C5-C7-C8-C9 -70°; hydrogen bond O10-H···O6 1.92 Å	0.77

CSC[C@@H](O)[C@@H](O)[S@@](C)=O

conformer	shape	ΔE (kcal/mol)
1	C1-S2-C3-C4 174°; S2-C3-C4-O5 176°; C3-C4-O5-H17 70°; C3-C4-C6-O7 -173°; C4-C6-O7-H19 34°; hydrogen bond O5-H···O10 1.90 Å; hydrogen bond O7-H···O5 2.10 Å	0.00
2	C1-S2-C3-C4 -78°; S2-C3-C4-O5 72°; C3-C4-O5-H17 68°; C3-C4-C6-O7 -174°; C4-C6-O7-H19 32°; hydrogen bond O5-H···O10 1.90 Å; hydrogen bond O7-H···O5 2.07 Å	0.48
3	C1-S2-C3-C4 -93°; S2-C3-C4-O5 -55°; C3-C4-O5-H17 46°; C3-C4-C6-O7 53°; C4-C6-O7-H19 152°; hydrogen bond O7-H···O10 1.94 Å	0.57
4	C1-S2-C3-C4 102°; S2-C3-C4-O5 -50°; C3-C4-O5-H17 49°; C3-C4-C6-O7 55°; C4-C6-O7-H19 90°; hydrogen bond O7-H···O10 1.89 Å	1.06
5	C1-S2-C3-C4 -100°; S2-C3-C4-O5 55°; C3-C4-O5-H17 -62°; C3-C4-C6-O7 54°; C4-C6-O7-H19 90°; hydrogen bond O7-H···O10 1.89 Å	1.13

CSC[C@@H](O)[C@H](O)[S@](C)=O

conformer	shape	ΔE (kcal/mol)
1	C1-S2-C3-C4 176°; S2-C3-C4-O5 172°; C3-C4-O5-H17 -179°; C3-C4-C6-O7 -72°; C4-C6-O7-H19 -33°; hydrogen bond O5-H···O10 1.89 Å; hydrogen bond O7-H···O5 2.08 Å	0.00
2	C1-S2-C3-C4 73°; S2-C3-C4-O5 58°; C3-C4-O5-H17 -43°; C3-C4-C6-O7 65°; C4-C6-O7-H19 -97°; hydrogen bond O7-H···O10 1.86 Å	0.44
3	C1-S2-C3-C4 75°; S2-C3-C4-O5 55°; C3-C4-O5-H17 -44°; C3-C4-C6-O7 53°; C4-C6-O7-H19 -153°; hydrogen bond O7-H···O10 1.92 Å	0.74
4	C1-S2-C3-C4 -159°; S2-C3-C4-O5 64°; C3-C4-O5-H17 -42°; C3-C4-C6-O7 65°; C4-C6-O7-H19 -97°; hydrogen bond O7-H···O10 1.86 Å	1.64

COC(=O)CNc1cccc(C=O)c1

conformer	shape	ΔE (kcal/mol)
1	C1-O2-C3-O4 -1°; O2-C3-C5-N6 170°; C3-C5-N6-C7 164°; C5-N6-C7-C8 19°; C10-C11-C12-O13 -179°	0.00
2	C1-O2-C3-O4 1°; O2-C3-C5-N6 -170°; C3-C5-N6-C7 -163°; C5-N6-C7-C8 163°; C10-C11-C12-O13 0°	0.17
3	C1-O2-C3-O4 0°; O2-C3-C5-N6 -158°; C3-C5-N6-C7 63°; C5-N6-C7-C8 -164°; C10-C11-C12-O13 179°	0.23
4	C1-O2-C3-O4 1°; O2-C3-C5-N6 -158°; C3-C5-N6-C7 62°; C5-N6-C7-C8 21°; C10-C11-C12-O13 180°	0.96
5	C1-O2-C3-O4 -3°; O2-C3-C5-N6 -37°; C3-C5-N6-C7 -57°; C5-N6-C7-C8 -21°; C10-C11-C12-O13 179°	1.07